# Heats of reaction (calculated, isolated molecules, 298.15 K, from a machine-learned potential, ±0.03 eV)

reaction	type	reaction enthalpy (eV)	Gibbs energy of reaction (eV)	log10 K
NCCCc1cccc(Br)c1 + ClCl ⇌ NCCCc1ccc(Cl)c(Br)c1 + Cl	chlorination of the aromatic ring	-1.185	-1.158	19.6
NCCCc1cccc(Br)c1 + C ⇌ CCCN + Cc1cccc(Br)c1	exchange of groups with methane	0.165	0.020	-0.3
NCCCc1cccc(Br)c1 + ClCl ⇌ NC(Cl)CCc1cccc(Br)c1 + Cl	chlorination of a saturated carbon	-1.587	-1.545	26.1
NCCCc1cccc(Br)c1 + O[N+](=O)[O-] ⇌ NCCCc1cc(Br)cc([N+](=O)[O-])c1 + O	nitration of the aromatic ring with nitric acid	-1.297	-1.230	20.8
NCCCc1cccc(C(F)(F)F)c1 + C ⇌ CCN + CCc1cccc(C(F)(F)F)c1	exchange of groups with methane	0.166	0.047	-0.8
NCCCc1cccc(C(F)(F)F)c1 + ClCl ⇌ NCCCc1cccc(C(F)(F)F)c1Cl + Cl	chlorination of the aromatic ring	-1.111	-1.084	18.3
NCCCc1cccc(C(F)(F)F)c1 + C ⇌ CCCN + Cc1cccc(C(F)(F)F)c1	exchange of groups with methane	0.169	0.021	-0.3
NCCCc1cccc(C(F)(F)F)c1 + ClCl ⇌ NCCC(Cl)c1cccc(C(F)(F)F)c1 + Cl	chlorination of a saturated carbon	-1.293	-1.263	21.4